**Bond strengths (calculated, gas phase, 298.15 K, from a machine-learned potential, ±1.9 kJ/mol)**

NC=CC=CCC(=O)O:

bond	radicals formed	bond dissociation enthalpy (kJ/mol)
C-N	[NH2] + [CH]=CC=CCC(=O)O	433
C-C	[CH]=CN + [CH]=CCC(=O)O	496
C-C	[CH]=CC=CN + [CH2]C(=O)O	409
C-C	[CH2]C=CC=CN + O=[C]O	298
C-O	NC=CC=CC[C]=O + [OH]	456
N-H	[NH]C=CC=CCC(=O)O + [H]	342
C-H	N[C]=CC=CCC(=O)O + [H]	450
C-H	NC=[C]C=CCC(=O)O + [H]	437
C-H	NC=C[C]=CCC(=O)O + [H]	411
C-H	NC=CC=[C]CC(=O)O + [H]	463
C-H	NC=CC=C[CH]C(=O)O + [H]	311
O-H	NC=CC=CCC([O])=O + [H]	456

BrC=CC=CC1CO1:

bond	radicals formed	bond dissociation enthalpy (kJ/mol)
C-Br	[Br] + [CH]=CC=CC1CO1	343
C-C	[CH]=CBr + [CH]=CC1CO1	490
C-C	[CH]=CC=CBr + [CH]1CO1	456
C-H	Br[C]=CC=CC1CO1 + [H]	459
C-H	BrC=[C]C=CC1CO1 + [H]	424
C-H	BrC=C[C]=CC1CO1 + [H]	430
C-H	BrC=CC=[C]C1CO1 + [H]	463
C-H	BrC=CC=C[C]1CO1 + [H]	365
C-H	BrC=CC=CC1[CH]O1 + [H]	434

C#CC=CC=CC#C:

bond	radicals formed	bond dissociation enthalpy (kJ/mol)
C-C	[C]#C + [CH]=CC=CC#C	585
C-C	[CH]=CC#C + [CH]=CC#C	512
C-H	[C]#CC=CC=CC#C + [H]	535
C-H	C#C[C]=CC=CC#C + [H]	429
C-H	C#CC=[C]C=CC#C + [H]	423

C#CC=CC=CC=C:

bond	radicals formed	bond dissociation enthalpy (kJ/mol)
C-C	[C]#C + [CH]=CC=CC=C	586
C-C	[CH]=CC#C + [CH]=CC=C	508
C-C	[CH]=CC=CC#C + [CH]=C	493
C-H	[C]#CC=CC=CC=C + [H]	529
C-H	C#C[C]=CC=CC=C + [H]	429
C-H	C#CC=[C]C=CC=C + [H]	418
C-H	C#CC=C[C]=CC=C + [H]	418
C-H	C#CC=CC=[C]C=C + [H]	434
C-H	C#CC=CC=C[C]=C + [H]	399
C-H	[CH]=CC=CC=CC#C + [H]	469

C#CC=CC=CC=O:

bond	radicals formed	bond dissociation enthalpy (kJ/mol)
C-C	[C]#C + [CH]=CC=CC=O	584
C-C	[CH]=CC#C + [CH]=CC=O	507
C-C	[CH]=CC=CC#C + [CH]=O	412
C-H	[C]#CC=CC=CC=O + [H]	545
C-H	C#C[C]=CC=CC=O + [H]	429
C-H	C#CC=[C]C=CC=O + [H]	428
C-H	C#CC=C[C]=CC=O + [H]	415
C-H	C#CC=CC=[C]C=O + [H]	474
C-H	C#CC=CC=C[C]=O + [H]	379

C#CC=CC=CCC:

bond	radicals formed	bond dissociation enthalpy (kJ/mol)
C-C	[C]#C + [CH]=CC=CCC	586
C-C	[CH]=CC#C + [CH]=CCC	503
C-C	[CH]=CC=CC#C + [CH2]C	424
C-C	C#CC=CC=C[CH2] + [CH3]	284
C-H	[C]#CC=CC=CCC + [H]	532
C-H	C#C[C]=CC=CCC + [H]	430
C-H	C#CC=[C]C=CCC + [H]	438
C-H	C#CC=C[C]=CCC + [H]	412
C-H	C#CC=CC=[C]CC + [H]	455
C-H	C#CC=CC=C[CH]C + [H]	322
C-H	C#CC=CC=CC[CH2] + [H]	427

C#CCC=CC=C:

bond	radicals formed	bond dissociation enthalpy (kJ/mol)
C-C	[C]#C + [CH2]C=CC=C	438
C-C	C#C[CH2] + [CH]=CC=C	379
C-C	[CH]=CCC#C + [CH]=C	489
C-H	[C]#CCC=CC=C + [H]	558
C-H	C#C[CH]C=CC=C + [H]	313
C-H	C#CC[C]=CC=C + [H]	461
C-H	C#CCC=[C]C=C + [H]	431
C-H	C#CCC=C[C]=C + [H]	425
C-H	[CH]=CC=CCC#C + [H]	468

C#CCC=CC=CN:

bond	radicals formed	bond dissociation enthalpy (kJ/mol)
C-C	[C]#C + [CH2]C=CC=CN	432
C-C	C#C[CH2] + [CH]=CC=CN	378
C-C	[CH]=CCC#C + [CH]=CN	498
C-N	[CH]=CC=CCC#C + [NH2]	432
C-H	[C]#CCC=CC=CN + [H]	558
C-H	C#C[CH]C=CC=CN + [H]	304
C-H	C#CC[C]=CC=CN + [H]	462
C-H	C#CCC=[C]C=CN + [H]	416
C-H	C#CCC=C[C]=CN + [H]	440
C-H	C#CCC=CC=[C]N + [H]	450
N-H	C#CCC=CC=C[NH] + [H]	339